# Electron affinities of radicals, computed (gas phase, 298.15 K, from a machine-learned potential, ±0.02 eV)

radical	anion	electron affinity (eV)
[NH]CC(=O)SCB(O)O	[NH-]CC(=O)SCB(O)O	1.655
N[CH]C(=O)SCB(O)O	N[CH-]C(=O)SCB(O)O	1.891
CS[CH]C(=O)SC	CS[CH-]C(=O)SC	2.034
N#C[CH]SC(=O)CCF	N#C[CH-]SC(=O)CCF	2.303
[CH2]C(=O)SCSC	[CH2-]C(=O)SCSC	2.408
O=C([CH]F)SCCl	O=C([CH-]F)SCCl	2.466
CSCSC(=O)[CH]Cl	CSCSC(=O)[CH-]Cl	2.567
[O]CCC(=O)SCBr	O=C(CC[O-])SCBr	2.616
O=C([CH]CO)SCBr	O=C([CH-]CO)SCBr	2.743
N#CCSC(=O)[CH]CF	N#CCSC(=O)[CH-]CF	3.015
NCSC(=O)[CH]C(=O)O	NCSC(=O)[CH-]C(=O)O	3.442
NCC(=O)SCB([O])O	NCC(=O)SCB([O-])O	3.480
NCSC(=O)CC([O])=O	NCSC(=O)CC(=O)[O-]	3.999